## Cube of single atoms of Ca and F, Ca9F10, computed

Start (Å):
F 0.02 0.02 -0.07
Ca 2.31 0.02 -0.04
F 4.83 0.05 -0.03
Ca 5.17 2.06 0.02
F 5.03 4.53 0.02
Ca 3.24 4.97 -0.01
F 0.89 5.16 -0.00
Ca -0.03 3.50 -0.00
F 0.06 -0.05 3.76
Ca 3.44 -0.13 5.01
F 4.99 0.77 5.02
Ca 5.09 3.07 5.03
F 4.47 5.12 4.91
Ca 2.11 5.12 4.97
F 0.00 4.76 4.99
Ca 0.04 2.49 4.96
F 5.16 0.10 2.68
Ca 5.16 5.03 2.49
F 0.01 5.07 2.51

Relaxed: Ca9F10
Energy released: 349 kcal/mol, ±2%

## Cube of single atoms of H, Na and O, Na9H5O5

Start (Å):
Na (0.06, -0.02, -0.03); O (1.63, 0.09, 0.04); O (3.10, 0.01, -0.09); Na (3.19, 1.21, -0.01); H (3.25, 2.97, 0.04); Na (2.11, 3.11, -0.06); H (0.52, 3.21, 0.02); Na (-0.04, 2.25, 0.06); H (0.06, 0.04, 2.44); Na (2.17, 0.03, 3.14); H (3.25, 0.52, 3.20); O (3.25, 1.94, 3.15); Na (2.81, 3.29, 3.28); H (1.37, 3.31, 3.29); Na (-0.12, 3.14, 3.24); O (-0.09, 1.56, 3.24); Na (3.39, 0.03, 1.68); Na (3.26, 3.26, 1.72); O (-0.03, 3.20, 1.61)

Relaxed: Na9H5O5
Energy released: 62.5 eV, ±2%

Relaxed positions (Å):
Na 0.83 -0.62 0.53
O 2.65 0.52 1.05
O 3.07 -0.77 0.32
Na 3.08 1.00 -1.06
H 3.51 3.09 -0.46
Na 1.64 3.96 0.23
H -1.08 4.55 0.11
Na -1.08 1.77 -0.07
H -1.11 0.42 2.41
Na 1.65 0.92 3.00
H 4.46 1.07 4.39
O 3.94 1.22 3.60
Na 2.85 3.05 4.64
H 1.96 3.32 2.50
Na -0.30 3.13 2.52
O -0.39 0.88 1.97
Na 4.17 -0.58 2.20
Na 3.84 2.38 1.63
O -0.55 3.85 0.47

Heated to 2200 K, 1.5 ps at each temperature: Na8H4O4 and NaHO

## Cube of single atoms of O and Si, Si9O10

Start (Å):
O 0.08 0.04 0.02
Si 1.67 0.03 0.04
O 3.48 -0.01 -0.02
Si 3.68 1.53 0.01
O 3.59 3.10 0.04
Si 2.26 3.67 -0.07
O 0.62 3.65 0.01
Si 0.04 2.42 -0.00
O 0.10 0.04 2.69
Si 2.51 0.03 3.71
O 3.74 0.50 3.77
Si 3.64 2.38 3.57
O 3.19 3.58 3.70
Si 1.54 3.65 3.70
O 0.03 3.47 3.61
Si 0.07 1.73 3.74
O 3.68 -0.06 1.81
Si 3.56 3.62 1.92
O 0.11 3.64 1.93

Relaxed: Si9O10
Energy released: 48.8 eV, ±2%

Relaxed positions (Å):
O 1.36 0.69 0.32
Si 2.49 -0.04 1.05
O 3.99 0.05 0.56
Si 4.68 1.54 0.06
O 3.62 2.06 -1.16
Si 2.73 3.08 -0.22
O 1.19 3.15 -0.50
Si -0.05 1.91 -0.24
O 0.44 0.89 3.47
Si 1.88 0.18 3.74
O 3.04 1.33 3.61
Si 2.65 2.84 2.94
O 2.40 3.94 4.16
Si 0.90 4.44 4.70
O -0.14 3.50 3.80
Si 0.39 2.38 2.72
O 2.21 -0.81 2.41
Si 4.26 3.56 1.40
O -0.45 2.31 1.36

## Fish of single atoms of S, S15

Start (Å):
S 5.31 0.00 0.08
S 3.64 0.85 -0.03
S 2.00 1.60 0.09
S 0.22 2.51 0.14
S -1.12 1.53 -0.18
S -2.53 0.47 -0.01
S -3.95 -0.80 0.05
S -5.32 -1.85 -0.09
S -5.18 0.03 -0.00
S -5.31 1.89 0.10
S -3.97 0.70 -0.09
S -1.14 -1.54 -0.05
S 0.34 -2.48 0.08
S 1.94 -1.73 0.04
S 3.62 -0.83 -0.13

Relaxed: 5 S3
Energy released: 67.8 eV, ±2%